Reaction enthalpies from bond strengths, calculated (isolated molecules, 298.15 K, bond dissociation enthalpies in kJ/mol, ±2 kJ/mol):

COC(=O)C(C)N + OO (hydrogen peroxide) → NO (hydroxylamine) + COC(=O)C(C)O
Broken: N-C in COC(=O)C(C)N 333.9, O-O in OO (hydrogen peroxide) 209.5
Formed: N-O in NO (hydroxylamine) 265.9, C-O in COC(=O)C(C)O 374.5
ΔH = 543.4 - 640.4 = -97.0 kJ/mol